**Bond dissociation enthalpies, calculated (isolated molecules, 298.15 K, some bonds left out, ±2 kJ/mol)**

OCCC(Cl)CCO:

{"bond": "C-O", "radicals_formed": "hydroxyl radical ([OH]) + [CH2]CC(Cl)CCO", "bond_dissociation_enthalpy_kj_per_mol": 396.5}
{"bond": "C-C", "radicals_formed": "[CH2]O + [CH2]C(Cl)CCO", "bond_dissociation_enthalpy_kj_per_mol": 361.7}
{"bond": "C-C", "radicals_formed": "[CH2]CO + OCC[CH]Cl", "bond_dissociation_enthalpy_kj_per_mol": 373.3}
{"bond": "C-Cl", "radicals_formed": "OCC[CH]CCO + chlorine atom ([Cl])", "bond_dissociation_enthalpy_kj_per_mol": 348.7}
{"bond": "O-H", "radicals_formed": "[O]CCC(Cl)CCO + hydrogen atom ([H])", "bond_dissociation_enthalpy_kj_per_mol": 440.2}
{"bond": "C-H", "radicals_formed": "O[CH]CC(Cl)CCO + hydrogen atom ([H])", "bond_dissociation_enthalpy_kj_per_mol": 398.7}
{"bond": "C-H", "radicals_formed": "OC[CH]C(Cl)CCO + hydrogen atom ([H])", "bond_dissociation_enthalpy_kj_per_mol": 415.6}
{"bond": "C-H", "radicals_formed": "OCC[C](Cl)CCO + hydrogen atom ([H])", "bond_dissociation_enthalpy_kj_per_mol": 389.9}

CSc1ccccc1F:

{"bond": "C-S", "radicals_formed": "methyl radical ([CH3]) + Fc1ccccc1[S]", "bond_dissociation_enthalpy_kj_per_mol": 282.5}
{"bond": "C-S", "radicals_formed": "C[S] + Fc1[c]cccc1", "bond_dissociation_enthalpy_kj_per_mol": 364.9}
{"bond": "C-F", "radicals_formed": "CSc1[c]cccc1 + fluorine atom ([F])", "bond_dissociation_enthalpy_kj_per_mol": 521.1}
{"bond": "C-H", "radicals_formed": "[CH2]Sc1ccccc1F + hydrogen atom ([H])", "bond_dissociation_enthalpy_kj_per_mol": 398.5}
{"bond": "C-H", "radicals_formed": "CSc1[c]cccc1F + hydrogen atom ([H])", "bond_dissociation_enthalpy_kj_per_mol": 475.3}
{"bond": "C-H", "radicals_formed": "CSc1c[c]ccc1F + hydrogen atom ([H])", "bond_dissociation_enthalpy_kj_per_mol": 474.8}
{"bond": "C-H", "radicals_formed": "CSc1cc[c]cc1F + hydrogen atom ([H])", "bond_dissociation_enthalpy_kj_per_mol": 473.9}
{"bond": "C-H", "radicals_formed": "CSc1ccc[c]c1F + hydrogen atom ([H])", "bond_dissociation_enthalpy_kj_per_mol": 480.5}

CSC=CCOC(C)=O:

{"bond": "C-S", "radicals_formed": "methyl radical ([CH3]) + CC(=O)OCC=C[S]", "bond_dissociation_enthalpy_kj_per_mol": 282.8}
{"bond": "C-S", "radicals_formed": "C[S] + [CH]=CCOC(C)=O", "bond_dissociation_enthalpy_kj_per_mol": 358.0}
{"bond": "C-C", "radicals_formed": "[CH]=CSC + [CH2]OC(C)=O", "bond_dissociation_enthalpy_kj_per_mol": 420.6}
{"bond": "C-O", "radicals_formed": "[CH2]C=CSC + CC([O])=O", "bond_dissociation_enthalpy_kj_per_mol": 295.2}
{"bond": "C-O", "radicals_formed": "CSC=CC[O] + acetyl radical (C[C]=O)", "bond_dissociation_enthalpy_kj_per_mol": 418.3}
{"bond": "C-C", "radicals_formed": "CSC=CCO[C]=O + methyl radical ([CH3])", "bond_dissociation_enthalpy_kj_per_mol": 392.0}
{"bond": "C-H", "radicals_formed": "[CH2]SC=CCOC(C)=O + hydrogen atom ([H])", "bond_dissociation_enthalpy_kj_per_mol": 393.7}
{"bond": "C-H", "radicals_formed": "CS[C]=CCOC(C)=O + hydrogen atom ([H])", "bond_dissociation_enthalpy_kj_per_mol": 434.6}
{"bond": "C-H", "radicals_formed": "CSC=[C]COC(C)=O + hydrogen atom ([H])", "bond_dissociation_enthalpy_kj_per_mol": 461.4}
{"bond": "C-H", "radicals_formed": "CSC=C[CH]OC(C)=O + hydrogen atom ([H])", "bond_dissociation_enthalpy_kj_per_mol": 339.0}
{"bond": "C-H", "radicals_formed": "[CH2]C(=O)OCC=CSC + hydrogen atom ([H])", "bond_dissociation_enthalpy_kj_per_mol": 412.3}

CC(C)CNCO:

{"bond": "C-C", "radicals_formed": "methyl radical ([CH3]) + C[CH]CNCO", "bond_dissociation_enthalpy_kj_per_mol": 370.4}
{"bond": "C-C", "radicals_formed": "isopropyl radical (C[CH]C) + [CH2]NCO", "bond_dissociation_enthalpy_kj_per_mol": 334.3}
{"bond": "C-N", "radicals_formed": "[CH2]C(C)C + [NH]CO", "bond_dissociation_enthalpy_kj_per_mol": 349.7}
{"bond": "C-N", "radicals_formed": "CC(C)C[NH] + [CH2]O", "bond_dissociation_enthalpy_kj_per_mol": 351.0}
{"bond": "C-O", "radicals_formed": "[CH2]NCC(C)C + hydroxyl radical ([OH])", "bond_dissociation_enthalpy_kj_per_mol": 380.6}
{"bond": "C-H", "radicals_formed": "[CH2]C(C)CNCO + hydrogen atom ([H])", "bond_dissociation_enthalpy_kj_per_mol": 425.4}
{"bond": "C-H", "radicals_formed": "C[C](C)CNCO + hydrogen atom ([H])", "bond_dissociation_enthalpy_kj_per_mol": 405.4}
{"bond": "C-H", "radicals_formed": "CC(C)[CH]NCO + hydrogen atom ([H])", "bond_dissociation_enthalpy_kj_per_mol": 387.9}
{"bond": "N-H", "radicals_formed": "CC(C)C[N]CO + hydrogen atom ([H])", "bond_dissociation_enthalpy_kj_per_mol": 397.8}
{"bond": "C-H", "radicals_formed": "CC(C)CN[CH]O + hydrogen atom ([H])", "bond_dissociation_enthalpy_kj_per_mol": 394.4}
{"bond": "O-H", "radicals_formed": "CC(C)CNC[O] + hydrogen atom ([H])", "bond_dissociation_enthalpy_kj_per_mol": 438.2}

COc1cnc(N)nc1:

{"bond": "C-O", "radicals_formed": "methyl radical ([CH3]) + Nc1ncc([O])cn1", "bond_dissociation_enthalpy_kj_per_mol": 249.3}
{"bond": "C-O", "radicals_formed": "methoxy radical (C[O]) + Nc1nc[c]cn1", "bond_dissociation_enthalpy_kj_per_mol": 422.0}
{"bond": "C-N", "radicals_formed": "COc1cn[c]nc1 + amino radical ([NH2])", "bond_dissociation_enthalpy_kj_per_mol": 459.8}
{"bond": "C-H", "radicals_formed": "[CH2]Oc1cnc(N)nc1 + hydrogen atom ([H])", "bond_dissociation_enthalpy_kj_per_mol": 408.0}
{"bond": "C-H", "radicals_formed": "COc1[c]nc(N)nc1 + hydrogen atom ([H])", "bond_dissociation_enthalpy_kj_per_mol": 440.3}
{"bond": "N-H", "radicals_formed": "COc1cnc([NH])nc1 + hydrogen atom ([H])", "bond_dissociation_enthalpy_kj_per_mol": 416.4}

COC(C)CBr:

{"bond": "C-O", "radicals_formed": "methyl radical ([CH3]) + CC([O])CBr", "bond_dissociation_enthalpy_kj_per_mol": 351.2}
{"bond": "C-O", "radicals_formed": "methoxy radical (C[O]) + C[CH]CBr", "bond_dissociation_enthalpy_kj_per_mol": 344.0}
{"bond": "C-C", "radicals_formed": "CO[CH]CBr + methyl radical ([CH3])", "bond_dissociation_enthalpy_kj_per_mol": 341.7}
{"bond": "C-C", "radicals_formed": "C[CH]OC + [CH2]Br", "bond_dissociation_enthalpy_kj_per_mol": 357.0}
{"bond": "C-Br", "radicals_formed": "[CH2]C(C)OC + bromine atom ([Br])", "bond_dissociation_enthalpy_kj_per_mol": 300.7}
{"bond": "C-H", "radicals_formed": "[CH2]OC(C)CBr + hydrogen atom ([H])", "bond_dissociation_enthalpy_kj_per_mol": 399.3}
{"bond": "C-H", "radicals_formed": "[CH2]C(CBr)OC + hydrogen atom ([H])", "bond_dissociation_enthalpy_kj_per_mol": 429.3}
{"bond": "C-H", "radicals_formed": "COC(C)[CH]Br + hydrogen atom ([H])", "bond_dissociation_enthalpy_kj_per_mol": 413.0}

C=CC(C(C)C)S(C)=O:

{"bond": "C-C", "radicals_formed": "vinyl radical ([CH]=C) + CC(C)[CH]S(C)=O", "bond_dissociation_enthalpy_kj_per_mol": 414.0}
{"bond": "C-C", "radicals_formed": "C=C[CH]S(C)=O + isopropyl radical (C[CH]C)", "bond_dissociation_enthalpy_kj_per_mol": 308.2}
{"bond": "C-C", "radicals_formed": "C=CC([CH]C)S(C)=O + methyl radical ([CH3])", "bond_dissociation_enthalpy_kj_per_mol": 362.5}
{"bond": "C-S", "radicals_formed": "C=C[CH]C(C)C + C[S]=O", "bond_dissociation_enthalpy_kj_per_mol": 168.1}
{"bond": "C-S", "radicals_formed": "C=CC([S]=O)C(C)C + methyl radical ([CH3])", "bond_dissociation_enthalpy_kj_per_mol": 229.1}
{"bond": "C-H", "radicals_formed": "[CH]=CC(C(C)C)S(C)=O + hydrogen atom ([H])", "bond_dissociation_enthalpy_kj_per_mol": 464.9}
{"bond": "C-H", "radicals_formed": "C=[C]C(C(C)C)S(C)=O + hydrogen atom ([H])", "bond_dissociation_enthalpy_kj_per_mol": 447.7}
{"bond": "C-H", "radicals_formed": "C=C[C](C(C)C)S(C)=O + hydrogen atom ([H])", "bond_dissociation_enthalpy_kj_per_mol": 363.6}
{"bond": "C-H", "radicals_formed": "C=CC([C](C)C)S(C)=O + hydrogen atom ([H])", "bond_dissociation_enthalpy_kj_per_mol": 399.9}
{"bond": "C-H", "radicals_formed": "[CH2]C(C)C(C=C)S(C)=O + hydrogen atom ([H])", "bond_dissociation_enthalpy_kj_per_mol": 427.5}
{"bond": "C-H", "radicals_formed": "[CH2]S(=O)C(C=C)C(C)C + hydrogen atom ([H])", "bond_dissociation_enthalpy_kj_per_mol": 424.7}

COOC=CCF:

{"bond": "C-O", "radicals_formed": "methyl radical ([CH3]) + [O]OC=CCF", "bond_dissociation_enthalpy_kj_per_mol": 292.9}
{"bond": "O-O", "radicals_formed": "methoxy radical (C[O]) + [O]C=CCF", "bond_dissociation_enthalpy_kj_per_mol": 64.5}
{"bond": "C-O", "radicals_formed": "CO[O] + [CH]=CCF", "bond_dissociation_enthalpy_kj_per_mol": 346.1}
{"bond": "C-C", "radicals_formed": "[CH]=COOC + [CH2]F", "bond_dissociation_enthalpy_kj_per_mol": 440.0}
{"bond": "C-F", "radicals_formed": "[CH2]C=COOC + fluorine atom ([F])", "bond_dissociation_enthalpy_kj_per_mol": 407.4}
{"bond": "C-H", "radicals_formed": "COOC=[C]CF + hydrogen atom ([H])", "bond_dissociation_enthalpy_kj_per_mol": 472.4}
{"bond": "C-H", "radicals_formed": "COOC=C[CH]F + hydrogen atom ([H])", "bond_dissociation_enthalpy_kj_per_mol": 359.9}